# Computed enthalpies of isomers (gas phase, 298.15 K)

## C10H17NO2S (±1 kJ/mol)

isomer: relative enthalpy (kJ/mol)
N[C@@]1(C=O)[C@@H]2CCCC[C@H]2CO[C@@H]1S: 0.0
N[C@@]1(C=O)[C@@H](S)OC[C@H]2CCCC[C@@H]21: 2.6
N[C@@]1(C=O)[C@@H](S)OC[C@@H]2CCCC[C@@H]21: 16.0
N[C@@]1(C=O)[C@@H]2CCCC[C@@H]2CO[C@@H]1S: 18.2

## C4H8BrNO (±0.7 kJ/mol)

N[C@@H]1CO[C@H](Br)C1: 0.0
N[C@@H]1CO[C@@H](Br)C1: 3.4

## C4H9NOS (±1.4 kJ/mol)

CCSCC(N)=O: 0.0
N[C@@H]1C[C@@H](S)CO1: 81.8
N[C@@H]1CO[C@@H](S)C1: 98.7
NCCSCC=O: 109.1
S[C@@H]1CNCCO1: 117.9
O[C@@H]1CCN(S)C1: 128.6
SN1CCOCC1: 155.9
ON1CC[C@@H](S)C1: 221.0

## C9H10N4O (±3 kJ/mol)

CC(=O)Nc1nc2ccc(N)cc2[nH]1: 0.0
CC(=O)Nc1ccc2nc(N)[nH]c2c1: 10.1
NCc1ccc2nc(C(N)=O)[nH]c2c1: 13.1
NCc1nc2ccc(C(N)=O)cc2[nH]1: 14.0
N#CCNC(=O)Nc1ccc(N)cc1: 85.9
N#CCNC(=O)[C@@H](N)c1ccncc1: 139.9
C[C@@H](Nc1ccco1)c1ncncn1: 206.1
[N-]=[N+]=NCC(=O)NCc1ccccc1: 260.5